Isomers (calculated, isolated molecules, 298.15 K, ±0.011 eV)

C6H9NO4S

isomer: relative enthalpy (eV)
COC(=O)[C@H]1C(=O)N[C@@H]1[S@@](C)=O: 0.000
COC(=O)[C@H]1C(=O)N[C@@H]1[S@](C)=O: 0.030
COC(=O)[C@H]1C(=O)N[C@H]1[S@@](C)=O: 0.070
COC(=O)[C@H]1C(=O)N[C@H]1[S@](C)=O: 0.127

C12H15NO3S

CC(=O)[C@H]1CCCC[C@@H]1OC(=O)c1ccns1: 0.000
CC(=O)[C@H]1CCCC[C@H]1OC(=O)c1ccns1: 0.093